# Calculated bond lengths and angles (gas phase, atoms numbered as in the SMILES, hydrogens last)

## O=C(N[C@H]1CCCC[C@H]1/C=N\O)c1ccnnn1

{"bond": "O1=C2", "length_angstrom": 1.221}
{"bond": "C2-N3", "length_angstrom": 1.343}
{"bond": "N3-C4", "length_angstrom": 1.448}
{"bond": "C4-C5", "length_angstrom": 1.521}
{"bond": "C5-C6", "length_angstrom": 1.525}
{"bond": "C6-C7", "length_angstrom": 1.525}
{"bond": "C7-C8", "length_angstrom": 1.526}
{"bond": "C8-C9", "length_angstrom": 1.534}
{"bond": "C9-C10", "length_angstrom": 1.500}
{"bond": "C10=N11", "length_angstrom": 1.277}
{"bond": "N11-O12", "length_angstrom": 1.405}
{"bond": "C2-C13", "length_angstrom": 1.506}
{"bond": "C13:C14", "length_angstrom": 1.381}
{"bond": "C14:C15", "length_angstrom": 1.379}
{"bond": "C15:N16", "length_angstrom": 1.339}
{"bond": "N16:N17", "length_angstrom": 1.320}
{"bond": "N17:N18", "length_angstrom": 1.323}
{"bond": "C9-C4", "length_angstrom": 1.543}
{"bond": "N18:C13", "length_angstrom": 1.334}

{"angle": "O1-C2-N3", "value_degrees": 125.4}
{"angle": "O1-C2-C13", "value_degrees": 120.1}
{"angle": "N3-C2-C13", "value_degrees": 114.5}
{"angle": "C2-N3-C4", "value_degrees": 121.1}
{"angle": "N3-C4-C5", "value_degrees": 110.3}
{"angle": "N3-C4-C9", "value_degrees": 111.4}
{"angle": "C5-C4-C9", "value_degrees": 112.2}
{"angle": "C4-C5-C6", "value_degrees": 110.7}
{"angle": "C5-C6-C7", "value_degrees": 111.3}
{"angle": "C6-C7-C8", "value_degrees": 111.1}
{"angle": "C7-C8-C9", "value_degrees": 112.7}
{"angle": "C8-C9-C10", "value_degrees": 111.2}
{"angle": "C8-C9-C4", "value_degrees": 109.4}
{"angle": "C10-C9-C4", "value_degrees": 111.3}

## O=C(N[C@H]1CCCC[C@@H]1OC(F)(F)F)c1cccc2cncnc12

{"bond": "O1=C2", "length_angstrom": 1.225}
{"bond": "C2-N3", "length_angstrom": 1.346}
{"bond": "N3-C4", "length_angstrom": 1.447}
{"bond": "C4-C5", "length_angstrom": 1.530}
{"bond": "C5-C6", "length_angstrom": 1.523}
{"bond": "C6-C7", "length_angstrom": 1.524}
{"bond": "C7-C8", "length_angstrom": 1.526}
{"bond": "C8-C9", "length_angstrom": 1.518}
{"bond": "C9-O10", "length_angstrom": 1.450}
{"bond": "O10-C11", "length_angstrom": 1.331}
{"bond": "C11-F12", "length_angstrom": 1.344}
{"bond": "C11-F13", "length_angstrom": 1.342}
{"bond": "C11-F14", "length_angstrom": 1.320}
{"bond": "C2-C15", "length_angstrom": 1.511}
{"bond": "C15:C16", "length_angstrom": 1.378}
{"bond": "C16:C17", "length_angstrom": 1.410}
{"bond": "C17:C18", "length_angstrom": 1.369}
{"bond": "C18:C19", "length_angstrom": 1.412}
{"bond": "C19:C20", "length_angstrom": 1.413}
{"bond": "C20:N21", "length_angstrom": 1.312}
{"bond": "N21:C22", "length_angstrom": 1.357}
{"bond": "C22:N23", "length_angstrom": 1.310}
{"bond": "N23:C24", "length_angstrom": 1.364}
{"bond": "C9-C4", "length_angstrom": 1.517}
{"bond": "C24:C15", "length_angstrom": 1.426}
{"bond": "C24:C19", "length_angstrom": 1.414}

{"angle": "O1-C2-N3", "value_degrees": 122.8}
{"angle": "O1-C2-C15", "value_degrees": 120.0}
{"angle": "N3-C2-C15", "value_degrees": 117.2}
{"angle": "C2-N3-C4", "value_degrees": 120.2}
{"angle": "N3-C4-C5", "value_degrees": 111.5}
{"angle": "N3-C4-C9", "value_degrees": 110.2}
{"angle": "C5-C4-C9", "value_degrees": 109.7}
{"angle": "C4-C5-C6", "value_degrees": 111.4}
{"angle": "C5-C6-C7", "value_degrees": 110.5}
{"angle": "C6-C7-C8", "value_degrees": 110.7}
{"angle": "C7-C8-C9", "value_degrees": 111.1}
{"angle": "C8-C9-O10", "value_degrees": 109.2}
{"angle": "C8-C9-C4", "value_degrees": 111.4}
{"angle": "O10-C9-C4", "value_degrees": 107.6}